Geometry, calculated (gas phase, Å, at the energy minimum)

CO[C@H]1CCC[C@H](CCO)C1, C9H18O2:

29
CO[C@H]1CCC[C@H](CCO)C1 C9H18O2
H -2.456 1.310 -1.604
H -0.304 0.944 -2.776
C -0.927 1.314 -0.079
H 1.777 0.396 1.901
H 1.181 -3.236 -1.644
H -0.359 -0.462 0.955
O -0.495 0.490 3.435
C 0.986 1.081 1.574
C 0.209 1.545 2.794
H -1.373 -0.431 -3.044
H -0.442 2.212 -0.482
H -0.551 2.271 2.515
H -2.271 -0.217 -0.756
C 0.262 -0.820 -1.723
C -0.803 0.104 -2.285
O -0.417 -1.978 -1.254
H 1.493 1.950 1.140
H 0.887 2.036 3.498
C 1.048 -0.119 -0.618
H 0.953 -1.125 -2.521
H 0.147 -0.155 3.736
C 0.444 -3.020 -0.864
H 1.581 0.724 -1.071
H 1.814 -0.783 -0.212
H -0.173 -3.900 -0.705
C -1.721 0.622 -1.183
H 0.975 -2.792 0.064
H -1.607 1.643 0.707
C 0.146 0.395 0.501

Rotational constants (GHz): 1.607, 0.675, 0.575

CO[C@H]1CCC[C@@H](Cl)SC[C@H]1N[C@H]1OCN[C@H]2CCC[C@H]12, C15H27ClN2O2S:

48
CO[C@H]1CCC[C@@H](Cl)SC[C@H]1N[C@H]1OCN[C@H]2CCC[C@H]12 C15H27ClN2O2S
C -0.165 -1.877 0.094
H 0.381 0.645 -0.170
H 1.560 -2.167 -1.116
H 3.497 2.898 2.484
H -3.397 -0.548 -0.290
H 3.589 -0.329 0.619
C 4.149 1.815 0.698
H 3.545 3.919 1.051
O -2.099 -2.063 1.387
H -2.995 -1.794 -2.531
C -1.131 -1.718 -3.543
H -2.017 0.337 0.319
H -3.549 -2.901 2.507
C -2.330 -1.015 -2.913
H -1.478 -2.344 -4.362
C 1.948 0.978 1.244
H 1.040 2.949 2.923
C 0.540 -1.813 -1.261
O -0.377 1.000 1.726
H -1.007 0.377 -1.927
S -0.172 -2.865 -2.549
N 0.563 -1.034 1.037
Cl -0.075 -0.480 -4.332
H -0.667 2.691 0.586
H 4.594 2.194 -0.220
H 0.616 -0.807 -1.667
H 2.889 0.650 -0.660
H -0.011 -2.893 0.464
H -2.042 -2.558 -0.604
H 2.141 0.718 2.293
H 0.300 -1.258 1.988
C -0.405 2.423 1.617
C 0.605 0.388 0.875
H 1.646 2.738 0.088
C -3.408 -2.575 1.480
H -1.192 2.749 2.290
C 3.167 0.648 0.397
C 1.885 2.497 1.133
H -3.543 -3.432 0.812
C 3.319 2.916 1.407
N 0.832 3.087 1.940
H 4.968 1.481 1.332
C -2.031 0.021 -1.820
H -2.654 0.897 -2.003
C -1.693 -1.754 0.057
H -2.854 -0.530 -3.738
H -4.165 -1.824 1.245
C -2.315 -0.436 -0.388

Rotational constants (GHz): 0.340, 0.182, 0.148

CO[C@H]1CCC[C@@H](Cl)SC[C@H]1N[C@H]1OCN[C@@H]2CCC[C@H]21, C15H27ClN2O2S:

48
CO[C@H]1CCC[C@@H](Cl)SC[C@H]1N[C@H]1OCN[C@@H]2CCC[C@H]21 C15H27ClN2O2S
H -3.314 2.314 0.356
H 0.133 -2.371 -4.964
H 2.692 -2.317 -0.721
C -0.619 2.510 2.258
H 0.316 3.597 0.698
H -0.797 -2.347 1.948
O -0.455 -2.875 -0.025
C 0.035 3.421 3.284
H 0.437 1.880 -0.972
C -0.903 -0.677 -1.802
H 1.735 -3.780 -0.575
H 1.156 -0.257 -1.345
N -0.066 0.279 0.292
C 0.246 -3.300 -3.002
H -1.549 -1.535 -1.622
H 0.334 -4.278 -3.475
H 2.097 4.108 3.048
H -0.308 3.231 4.298
C -0.119 1.681 -0.050
H 2.405 -3.439 -2.885
C 0.359 2.574 1.087
H 1.797 -1.805 -2.895
H 1.068 -1.804 0.796
H -0.211 4.458 3.042
H 1.878 1.318 1.991
C -2.348 2.006 0.743
C -1.341 -2.487 1.008
H -2.057 -3.296 1.124
S -0.461 -0.631 -3.555
C -0.399 -2.366 -4.015
H -0.445 -3.422 -2.172
C 1.608 -2.803 -2.498
C 1.705 2.374 1.770
H -1.501 0.220 -1.658
H -0.631 1.484 2.645
H 2.547 2.718 1.172
H 0.573 0.132 1.060
C 0.650 -2.005 -0.202
H 1.965 2.606 3.933
H -1.864 -1.560 0.772
O -1.455 2.093 -0.368
C 0.274 -0.633 -0.807
H -2.393 0.970 1.081
C 1.729 -2.765 -0.976
Cl -2.039 -3.023 -4.397
N -1.984 2.828 1.872
H -2.034 3.805 1.603
C 1.552 3.167 3.097

Rotational constants (GHz): 0.503, 0.136, 0.127

CO[C@H]1CCC[C@@H](N)[C@H]1NN, C7H17N3O:

28
CO[C@H]1CCC[C@@H](N)[C@H]1NN C7H17N3O
H -0.967 -1.669 -2.173
H -2.076 0.218 -0.894
H -2.482 -2.120 -0.279
H -2.217 0.012 1.985
C -0.327 0.518 0.301
H 2.016 0.976 1.758
H 1.105 1.037 3.127
H 0.645 -0.752 1.564
H -2.950 1.094 1.033
N -2.673 0.122 1.086
C 0.638 0.191 -0.848
N 1.083 1.135 2.122
C -0.534 -1.998 -1.223
H -0.389 -3.075 -1.303
C 1.983 2.139 -0.853
H 0.214 0.606 -1.775
C 0.811 -1.307 -1.023
H 1.585 2.403 -1.837
N 0.176 0.145 1.621
C -1.684 -0.165 0.054
H 1.432 2.679 -0.082
O 1.932 0.741 -0.651
H 1.476 -1.484 -1.867
H 3.030 2.427 -0.807
H -1.144 -2.083 0.851
H 1.316 -1.713 -0.142
H -0.491 1.595 0.351
C -1.507 -1.671 -0.096

Rotational constants (GHz): 1.419, 0.945, 0.705

CO[C@H]1CCC[C@H](/N=C\n2nnc(C(=O)Nc3ncsn3)n2)C1, C12H16N8O2S:

39
CO[C@H]1CCC[C@H](/N=C\n2nnc(C(=O)Nc3ncsn3)n2)C1 C12H16N8O2S
N -1.387 -2.938 -1.869
C 1.756 2.048 -0.806
C 1.451 0.965 -1.828
H 1.357 3.006 -1.163
H 3.466 0.537 0.797
C -2.553 -1.128 0.974
H -3.990 -2.486 0.473
C -5.659 -0.564 3.785
H 3.999 0.010 -2.169
C 3.551 -0.244 -1.204
N 1.781 -1.362 -2.428
C -4.739 -1.503 2.084
C 3.869 0.835 -0.173
H 0.578 -2.772 -3.298
H 1.583 -0.652 -0.442
S -6.808 -1.705 3.258
N -0.408 -2.058 -1.636
C 3.260 2.174 -0.576
O 1.065 1.673 0.373
H 1.876 1.242 -2.796
C 0.924 2.711 1.314
N -5.848 -2.212 2.026
C 2.045 -0.372 -1.389
N -4.575 -0.560 3.054
H 4.948 0.934 -0.056
N -2.285 -2.720 -0.957
N -0.638 -1.264 -0.601
C 0.737 -2.051 -2.506
H 3.966 -1.205 -0.899
H 0.370 0.876 -1.937
H 1.877 2.983 1.776
H 0.248 2.347 2.081
H 0.494 3.604 0.849
N -3.767 -1.757 1.134
H 3.462 2.934 0.179
O -2.101 -0.238 1.646
C -1.817 -1.702 -0.194
H -5.806 0.087 4.632
H 3.717 2.525 -1.506

Rotational constants (GHz): 0.474, 0.105, 0.088

CO[C@H]1CCC[C@@H](/N=C/n2nnc(C(=O)Nc3ncsn3)n2)C1, C12H16N8O2S:

39
CO[C@H]1CCC[C@@H](/N=C/n2nnc(C(=O)Nc3ncsn3)n2)C1 C12H16N8O2S
S -8.692 -3.175 0.036
C -3.268 -0.912 -0.899
H 2.760 -1.509 -0.832
N -2.096 -0.775 -0.303
C 3.717 1.789 1.081
H 4.342 0.094 2.214
H 5.650 0.847 1.307
O -4.440 -1.984 0.862
H 2.597 -1.353 0.912
C -6.774 -2.119 -0.898
C 4.599 0.560 1.260
C -4.456 -1.556 -0.262
H 4.931 4.141 2.998
H -9.652 -2.653 -2.182
H 4.998 -1.312 0.260
N -2.084 0.057 -2.374
N -5.522 -1.583 -1.131
H 0.282 0.705 -2.090
C 2.256 1.390 0.975
H -5.387 -1.180 -2.046
N 0.636 -0.020 -0.143
N -7.131 -2.688 0.227
H 4.020 2.309 0.159
C 5.035 3.375 2.234
N -1.401 -0.172 -1.252
O 3.803 2.695 2.163
C -0.038 0.215 -1.172
N -3.278 -0.412 -2.161
H 5.276 3.853 1.279
H 1.646 2.282 0.829
H 4.702 0.031 -0.824
H 1.945 0.928 1.914
C -8.776 -2.581 -1.556
N -7.658 -2.027 -1.942
C 2.914 -0.829 0.008
C 2.030 0.400 -0.162
H 2.278 0.886 -1.118
C 4.380 -0.426 0.117
H 5.857 2.711 2.512

Rotational constants (GHz): 0.864, 0.059, 0.058